A distorted molecule: computed positions (Å), relaxed positions (Å), forces (eV/Å, ±0.009) and work on the way back, half of force times distance (eV); atoms in the order of the SMILES, hydrogens last

# C=C[C@H](CN)CC=O

19
positions, relaxed positions, forces, work
C 2.134 -1.214 -0.777 2.222 -1.321 -0.783 7.585 -10.307 -3.719 0.896
C 1.515 -0.275 -0.290 1.479 -0.326 -0.302 -5.669 1.419 1.893 0.054
C 0.053 -0.584 -0.083 0.000 -0.409 -0.065 -0.682 10.078 2.639 0.924
C -0.800 0.596 -0.988 -0.762 0.504 -1.033 3.036 -5.720 -1.167 0.347
N -0.343 1.865 -0.750 -0.356 1.901 -0.868 -2.264 4.989 -1.659 0.202
C -0.377 -0.160 1.423 -0.321 -0.059 1.385 7.041 1.674 -2.985 0.338
C -1.643 -0.391 1.814 -1.706 -0.431 1.824 -8.884 -3.955 0.908 0.363
O -2.523 -0.990 1.065 -2.518 -1.010 1.142 3.057 2.352 2.522 0.081
H 1.802 -2.392 -1.013 1.783 -2.280 -1.029 0.121 3.510 0.657 0.190
H 3.306 -1.261 -0.864 3.285 -1.207 -0.942 -2.203 0.668 -0.155 0.047
H 2.076 0.570 -0.109 1.954 0.619 -0.056 0.125 2.191 0.842 0.068
H -0.383 -1.438 -0.237 -0.328 -1.433 -0.259 -1.335 -5.104 -1.527 -0.033
H -0.634 0.165 -2.017 -0.607 0.129 -2.050 -0.324 0.732 0.506 -0.026
H -1.787 0.492 -0.750 -1.825 0.429 -0.816 -2.515 -0.295 0.663 0.035
H 0.492 2.075 -1.302 0.520 2.074 -1.342 -0.379 0.037 0.185 -0.009
H -1.206 2.513 -1.234 -1.037 2.514 -1.293 3.455 -1.709 1.814 0.238
H 0.411 -0.531 2.083 0.369 -0.560 2.072 -0.440 -0.531 0.512 0.014
H -0.093 0.914 1.485 -0.191 1.014 1.554 -0.634 -0.167 -0.012 0.022
H -2.009 -0.222 2.923 -1.959 -0.146 2.862 0.908 0.139 -1.918 0.086

Sum of the work: 3.841 eV. Energy above the relaxed shape: 3.925 eV